Calculated positions (Å), a molecule relaxed and distorted. Atoms in the order of the SMILES, hydrogens last

## C#C/N=C/C=C\S

10.1 kcal/mol higher:
atom x y z
C1 0.307 -2.775 1.785
C2 0.144 -1.794 1.099
N3 -0.065 -0.676 0.291
C4 0.547 0.337 0.432
C5 0.359 1.504 -0.387
C6 -0.502 1.662 -1.420
S7 -1.636 0.549 -2.085
H8 0.463 -3.632 2.390
H9 1.301 0.406 1.216
H10 0.987 2.349 -0.141
H11 -0.513 2.616 -1.932
H12 -1.339 -0.455 -1.234

Relaxed:
atom x y z
C1 0.307 -2.775 1.785
C2 0.144 -1.794 1.099
N3 -0.119 -0.764 0.278
C4 0.547 0.337 0.432
C5 0.359 1.504 -0.387
C6 -0.502 1.662 -1.420
S7 -1.636 0.549 -2.085
H8 0.463 -3.632 2.390
H9 1.301 0.406 1.216
H10 0.987 2.349 -0.141
H11 -0.513 2.616 -1.932
H12 -1.339 -0.455 -1.234